Calculated bond strengths (isolated molecules, 298.15 K, some bonds left out, from a machine-learned potential, ±0.5 kcal/mol):

**CCOc1nnsn1**

bond	radicals formed	bond dissociation enthalpy (kcal/mol)
C-O	CC[O] + [c]1nnsn1	110.4
C-H	[CH2]COc1nnsn1 + [H]	103.5
C-H	C[CH]Oc1nnsn1 + [H]	98.2
C-C	[CH3] + [CH2]Oc1nnsn1	91.2

**CCOc1nonc1O**

bond	radicals formed	bond dissociation enthalpy (kcal/mol)
C-O	CCOc1[c]non1 + [OH]	117.3
C-O	CC[O] + Oc1[c]non1	109.5
C-H	[CH2]COc1nonc1O + [H]	103.4
C-H	C[CH]Oc1nonc1O + [H]	98.4
C-C	[CH3] + [CH2]Oc1nonc1O	91.5
O-H	CCOc1nonc1[O] + [H]	89.8
C-O	[CH2]C + [O]c1nonc1O	70.9

**CCP(C)C1CC1**

bond	radicals formed	bond dissociation enthalpy (kcal/mol)
C-H	CCP(C)C1[CH]C1 + [H]	108.4
C-H	CCP(C)[C]1CC1 + [H]	101.1
C-H	[CH2]CP(C)C1CC1 + [H]	99.8
C-H	[CH2]P(CC)C1CC1 + [H]	97.6
C-H	C[CH]P(C)C1CC1 + [H]	95.3
C-C	[CH3] + [CH2]P(C)C1CC1	84.5
C-P	CC[P]C + [CH]1CC1	83.2
C-P	CC[P]C1CC1 + [CH3]	74.9
C-P	[CH2]C + C[P]C1CC1	72.7